A distorted molecule, calculated positions (bohr) and forces (hartree/bohr, ±0.00018). Atoms in the order of the SMILES, hydrogens last

NC/C(O)=C\CCl

Energy above the relaxed shape: 0.1921 hartree

{"atoms": ["N", "C", "C", "O", "C", "C", "Cl", "H", "H", "H", "H", "H", "H", "H", "H"],
 "positions": [[-0.785, -3.546, -2.181], [-0.113, -2.085, 0.051], [1.407, 0.295, -0.88], [2.199, -0.159, -3.279], [1.001, 2.645, -0.037], [-0.306, 3.135, 2.69], [-2.92, 4.586, 2.281], [-1.107, -5.821, -1.518], [-2.985, -2.872, -2.499], [1.543, -3.351, 1.099], [-1.196, -1.736, 1.221], [1.843, -1.744, -3.676], [1.79, 4.222, -0.917], [-0.1, 1.619, 3.749], [0.521, 4.579, 3.647]],
 "forces": [[-0.1158, -0.0645, 0.0189], [0.2872, -0.0802, -0.162], [-0.0595, -0.0216, -0.0232], [0.0481, 0.1148, 0.028], [-0.0068, -0.0178, 0.0668], [0.0945, 0.0053, -0.1034], [-0.1287, 0.036, -0.0171], [0.0098, 0.0929, -0.0245], [0.0821, -0.0308, 0.003], [-0.0401, 0.0282, -0.0215], [-0.202, 0.0612, 0.1988], [-0.025, -0.0976, -0.0241], [0.0093, 0.0225, -0.0151], [-0.0116, -0.0777, 0.0494], [0.0587, 0.0293, 0.026]]}